Electron affinities of radicals (calculated, isolated molecules, 298.15 K, ±2 kJ/mol):

radical: anion | electron affinity (kJ/mol)
C#CCCOP([O])(=O)OP(=O)(O)O: C#CCCOP(=O)([O-])OP(=O)(O)O | 533.7
C#CCCOP(=O)(O)OP([O])(=O)O: C#CCCOP(=O)(O)OP(=O)([O-])O | 520.1